**Calculated bond lengths and angles of CC#CC(=O)/C=C\[C@H](O)Cc1ccccc1 (gas phase, atoms numbered as in the SMILES, hydrogens last)**

bond: length (Å)
- C1-C2: 1.457
- C2#C3: 1.208
- C3-C4: 1.453
- C4=O5: 1.221
- C4-C6: 1.476
- C6=C7: 1.341
- C7-C8: 1.493
- C8-O9: 1.422
- C8-C10: 1.536
- C10-C11: 1.502
- C11:C12: 1.394
- C12:C13: 1.393
- C13:C14: 1.389
- C14:C15: 1.393
- C15:C16: 1.389
- C16:C11: 1.397

angle: value (degrees)
- C1-C2-C3: 178.7
- C2-C3-C4: 178.8
- C3-C4-O5: 121.0
- C3-C4-C6: 115.1
- O5-C4-C6: 123.8
- C4-C6-C7: 124.2
- C6-C7-C8: 127.1
- C7-C8-O9: 105.9
- C7-C8-C10: 110.9
- O9-C8-C10: 111.0
- C8-C10-C11: 110.5
- C10-C11-C12: 121.3
- C10-C11-C16: 119.8
- C12-C11-C16: 118.8